Enthalpies of homolysis of N#Cc1nc(CO)co1, computed (isolated molecules, 298.15 K, machine-learned potential, ±0.5 kcal/mol)

bond	radicals formed	enthalpy of homolysis (kcal/mol)
C-C	[C]#N + OCc1co[c]n1	133.0
C-C	N#Cc1n[c]co1 + [CH2]O	107.9
C-O	[CH2]c1coc(C#N)n1 + hydroxyl radical, [OH]	82.9
C-H	N#Cc1nc([CH]O)co1 + hydrogen atom, [H]	83.5
O-H	N#Cc1nc(C[O])co1 + hydrogen atom, [H]	105.8
C-H	N#Cc1nc(CO)[c]o1 + hydrogen atom, [H]	122.4